## Computed reaction thermochemistry (isolated molecules, 298.15 K, machine-learned potential, ±0.6 kcal/mol)

{"reaction": "Nc1ccc(C=CP)cc1 + chlorine, ClCl = Nc1ccc(C=CP)c(Cl)c1 + hydrogen chloride, Cl", "type": "chlorination of the aromatic ring", "delta_h_kcal_per_mol": -28.2}
{"reaction": "Nc1ccc(C=CP)cc1 + hydrogen, [H][H] = Nc1ccc(CCP)cc1", "type": "hydrogenation of the C=C bond", "delta_h_kcal_per_mol": -25.3}
{"reaction": "Nc1ccc(C=CP)cc1 + water, O = Nc1ccc(CC(O)P)cc1", "type": "addition of water to the C=C bond", "delta_h_kcal_per_mol": -5.3}
{"reaction": "Nc1ccc(C=CP)cc1 + hydrogen bromide, Br = Nc1ccc(CC(P)Br)cc1", "type": "addition of hydrogen bromide to the C=C bond", "delta_h_kcal_per_mol": -12.8}
{"reaction": "Nc1ccc(C=CP)cc1 + nitric acid, O[N+](=O)[O-] = Nc1ccc(C=CP)c([N+](=O)[O-])c1 + water, O", "type": "nitration of the aromatic ring with nitric acid", "delta_h_kcal_per_mol": -26.0}
{"reaction": "Nc1ccc(C=CP)cc1 + methane, C = C=CP + Cc1ccc(N)cc1", "type": "exchange of groups with methane", "delta_h_kcal_per_mol": 9.2}
{"reaction": "Nc1ccc(C=CP)cc1 + nitric acid, O[N+](=O)[O-] = Nc1ccc(C=CP)cc1[N+](=O)[O-] + water, O", "type": "nitration of the aromatic ring with nitric acid", "delta_h_kcal_per_mol": -31.5}
{"reaction": "Nc1ccc(C=CP)cc1 + water, O = Nc1ccc(C(O)CP)cc1", "type": "addition of water to the C=C bond", "delta_h_kcal_per_mol": -7.5}
{"reaction": "NC(=O)CS(=O)(=O)NCO + chlorine, ClCl = NC(=O)C(Cl)S(=O)(=O)NCO + hydrogen chloride, Cl", "type": "chlorination of a saturated carbon", "delta_h_kcal_per_mol": -22.4}
{"reaction": "NC(=O)CS(=O)(=O)NCO + methane, C = CCS(=O)(=O)NCO + formamide, NC=O", "type": "exchange of groups with methane", "delta_h_kcal_per_mol": 7.6}
{"reaction": "NC(=O)CS(=O)(=O)NCO = NC(=O)CS(=O)(=O)NC=O + hydrogen, [H][H]", "type": "loss of hydrogen from the alcohol", "delta_h_kcal_per_mol": 13.7}
{"reaction": "NC(=O)CS(=O)(=O)NCO + water, O = ammonia, N + O=C(O)CS(=O)(=O)NCO", "type": "hydrolysis of the C(=O)-N bond", "delta_h_kcal_per_mol": 4.6}
{"reaction": "NC(=O)CS(=O)(=O)NCO + methane, C = acetamide, CC(N)=O + CS(=O)(=O)NCO", "type": "exchange of groups with methane", "delta_h_kcal_per_mol": 3.0}
{"reaction": "NC(=O)CS(=O)(=O)NCO + chlorine, ClCl = NC(=O)CS(=O)(=O)NC(O)Cl + hydrogen chloride, Cl", "type": "chlorination of a saturated carbon", "delta_h_kcal_per_mol": -28.6}
{"reaction": "COc1nc(CO)n[nH]1 + chlorine, ClCl = OCc1n[nH]c(OCCl)n1 + hydrogen chloride, Cl", "type": "chlorination of a saturated carbon", "delta_h_kcal_per_mol": -27.9}
{"reaction": "COc1nc(CO)n[nH]1 = COc1nc(C=O)n[nH]1 + hydrogen, [H][H]", "type": "loss of hydrogen from the alcohol", "delta_h_kcal_per_mol": 18.8}
{"reaction": "COc1nc(CO)n[nH]1 + chlorine, ClCl = COc1nc(C(O)Cl)n[nH]1 + hydrogen chloride, Cl", "type": "chlorination of a saturated carbon", "delta_h_kcal_per_mol": -32.3}
{"reaction": "SCC1CCCC2NC12 + chlorine, ClCl = SC(Cl)C1CCCC2NC21 + hydrogen chloride, Cl", "type": "chlorination of a saturated carbon", "delta_h_kcal_per_mol": -28.2}
{"reaction": "SCC1CCCC2NC12 + methane, C = CC1CCCC2NC12 + methanethiol, CS", "type": "exchange of groups with methane", "delta_h_kcal_per_mol": 4.2}
{"reaction": "SCC1CCCC2NC12 + chlorine, ClCl = SCC1C(Cl)CCC2NC21 + hydrogen chloride, Cl", "type": "chlorination of a saturated carbon", "delta_h_kcal_per_mol": -31.3}